Computed positions (Å), relaxed molecules. Atoms in no particular order

H1: at (-0.951, -2.410, 1.324)
C2: at (-1.717, -0.628, 0.346)
C3: at (4.373, 1.843, -2.025)
H4: at (-2.587, -1.951, 1.808)
H5: at (-2.182, 1.120, 1.548)
C6: at (0.821, -0.049, 0.743)
H7: at (3.733, 0.039, 0.545)
H8: at (0.971, -0.401, 1.749)
N9: at (-0.150, 0.420, -1.244)
C10: at (-0.354, -0.110, -0.040)
H11: at (4.850, 2.213, -2.899)
H12: at (3.256, 1.672, 0.963)
C13: at (1.760, 0.555, -0.065)
H14: at (-3.333, -1.736, -0.557)
C15: at (3.195, 0.915, 0.180)
C16: at (-2.339, -1.381, -0.830)
H17: at (-1.206, -1.045, 2.419)
H18: at (-2.714, 1.236, -0.133)
C19: at (-1.601, -1.565, 1.546)
N20: at (1.134, 0.818, -1.228)
H21: at (-1.728, -2.242, -1.106)
C22: at (-2.610, 0.560, 0.715)
H23: at (-2.424, -0.735, -1.701)
H24: at (-3.602, 0.212, 1.008)
H25: at (1.546, 1.231, -2.046)
C26: at (3.859, 1.422, -1.020)

Bonds of each atom but hydrogen, with their lengths:
C2: C10 1.508, C16 1.529, C19 1.527, C22 1.531
C3: H11 1.062, C26 1.205
C6: H8 1.076, C10 1.413, C13 1.378
N9: C10 1.331, N20 1.344
C10: C2 1.508, C6 1.413, N9 1.331
C13: C6 1.378, C15 1.500, N20 1.347
C15: H7 1.091, H12 1.091, C13 1.500, C26 1.462
C16: C2 1.529, H14 1.090, H21 1.091, H23 1.088
C19: H1 1.089, C2 1.527, H4 1.091, H17 1.090
N20: N9 1.344, C13 1.347, H25 1.005
C22: C2 1.531, H5 1.091, H18 1.089, H24 1.091
C26: C3 1.205, C15 1.462

Triple bond: C3#C26
Aromatic bonds: C6:C10, C6:C13, N9:C10, N9:N20, C13:N20

SMILES: C#CCc1cc(C(C)(C)C)n[nH]1

Atoms in the order of the SMILES: C3, C26, C15, C13, C6, C10, C2, C19, C16, C22, N9, N20

---

O1: at (2.821, 0.280, -1.887)
C2: at (-0.374, 0.253, 0.984)
H3: at (4.927, 0.731, 0.058)
H4: at (2.373, -0.238, 1.180)
O5: at (-3.217, -0.576, 1.585)
N6: at (2.105, -0.019, 0.239)
H7: at (5.066, -0.646, -1.037)
C8: at (0.764, 0.242, 0.000)
C9: at (-1.258, 0.635, -0.251)
H10: at (-2.660, -0.166, -1.660)
H11: at (-1.675, 1.642, -0.164)
H12: at (0.243, 0.717, -2.111)
C13: at (-3.584, -0.249, 0.248)
C14: at (3.078, 0.029, -0.728)
H15: at (-4.001, -0.520, 2.134)
C16: at (4.479, -0.220, -0.230)
H17: at (-3.986, 0.769, 0.203)
C18: at (-2.354, -0.349, -0.626)
H19: at (4.500, -0.886, 0.632)
H20: at (-1.958, -1.366, -0.583)
H21: at (-0.634, -0.706, 1.429)
H22: at (-4.355, -0.934, -0.113)
H23: at (-0.321, 1.011, 1.765)
C24: at (0.019, 0.565, -1.069)

Bonds of each atom but hydrogen, with their lengths:
O1: C14 1.213
C2: C8 1.504, C9 1.566, H21 1.089, H23 1.090
O5: C13 1.424, H15 0.959
N6: H4 1.003, C8 1.387, C14 1.373
C8: C2 1.504, N6 1.387, C24 1.342
C9: C2 1.566, H11 1.093, C18 1.520, C24 1.518
C13: O5 1.424, H17 1.095, C18 1.512, H22 1.093
C14: O1 1.213, N6 1.373, C16 1.508
C16: H3 1.090, H7 1.085, C14 1.508, H19 1.090
C18: C9 1.520, H10 1.094, C13 1.512, H20 1.092
C24: C8 1.342, C9 1.518, H12 1.077

Double bonds: O1=C14, C8=C24

SMILES: CC(=O)NC1=C[C@@H](CCO)C1

Atoms in the order of the SMILES: C16, C14, O1, N6, C8, C24, C9, C18, C13, O5, C2

---

H1: at (-0.721, 3.107, -1.207)
C2: at (0.274, -1.764, 1.664)
H3: at (-2.387, -0.199, -0.610)
C4: at (-0.011, 0.532, -1.778)
C5: at (2.123, -2.468, 0.425)
H6: at (-0.768, 2.971, 0.551)
C7: at (-0.634, 1.069, -0.492)
H8: at (0.048, -1.323, 2.639)
C9: at (-0.322, 2.557, -0.354)
H10: at (0.754, 2.731, -0.314)
O11: at (-0.317, -1.031, 0.634)
H12: at (1.866, -1.911, -0.476)
H13: at (-0.447, 0.765, 1.637)
H14: at (3.202, -2.550, 0.508)
H15: at (1.687, -3.470, 0.355)
O16: at (1.668, -1.806, 1.590)
C17: at (-2.145, 0.858, -0.518)
H18: at (-0.199, -0.535, -1.883)
H19: at (1.054, 0.512, 0.728)
H20: at (-0.146, -2.769, 1.585)
H21: at (-0.433, 1.043, -2.645)
H22: at (-2.605, 1.235, 0.397)
H23: at (-2.587, 1.389, -1.362)
C24: at (-0.028, 0.358, 0.708)
H25: at (1.069, 0.694, -1.783)

Bonds of each atom but hydrogen, with their lengths:
C2: H8 1.094, O11 1.396, O16 1.397, H20 1.092
C4: C7 1.527, H18 1.089, H21 1.091, H25 1.092
C5: H12 1.090, H14 1.085, H15 1.095, O16 1.415
C7: C4 1.527, C9 1.527, C17 1.526, C24 1.521
C9: H1 1.091, H6 1.091, C7 1.527, H10 1.091
O11: C2 1.396, C24 1.421
O16: C2 1.397, C5 1.415
C17: H3 1.088, C7 1.526, H22 1.091, H23 1.091
C24: C7 1.521, O11 1.421, H13 1.097, H19 1.093

SMILES: COCOCC(C)(C)C

Atoms in the order of the SMILES: C5, O16, C2, O11, C24, C7, C17, C4, C9